**Enthalpies of isomers, calculated (isolated molecules, 298.15 K, ±2 kJ/mol)**

C9H20OSi

isomer,enthalpy above the lowest of these (kJ/mol)
CC(C)(C)C(=O)C[Si](C)(C)C,0.0
C[Si](C)(C)[C@H]1CC[C@H](CO)C1,45.5
C[Si](C)(C)[C@H]1CC[C@@H]1CCO,119.4

C11H14ClNOS

isomer,enthalpy above the lowest of these (kJ/mol)
CSCC(=O)N(C)Cc1ccc(Cl)cc1,0.0
CN(C)CSC(=O)Cc1ccc(Cl)cc1,33.9
CN(C)COC(=S)Cc1ccc(Cl)cc1,79.3
CN(C)CC(=S)OCc1ccc(Cl)cc1,111.1

C10H12N2O

isomer,enthalpy above the lowest of these (kJ/mol)
Nc1ccc([C@H]2CCC(=O)N2)cc1,0.0
N[C@H]1CC(=O)N(c2ccccc2)C1,35.4
C[C@H]1C(=O)N[C@@H]1c1ccc(N)cc1,70.3
C=C[C@H](N)NC(=O)c1ccccc1,82.7
NN1C[C@H](c2ccccc2)CC1=O,106.4